Calculated conformers of C(=N\c1ncc[nH]1)/N1COCC[C@H]2CCNC[C@H]21 (isolated molecules, atoms numbered as in the SMILES, hydrogens last, machine-learned potential, ±0.4 kJ/mol)

{"conformer": "1", "shape": "C1-N2-C3-N4 -4°; N2-C1-N8-C9 179°; C12 on C13 axial; N8 on C18 equatorial", "relative_energy_kj_per_mol": 0.0}
{"conformer": "2", "shape": "C1-N2-C3-N4 -5°; N2-C1-N8-C9 171°; C12 on C13 axial; N8 on C18 equatorial", "relative_energy_kj_per_mol": 0.5}
{"conformer": "3", "shape": "C1-N2-C3-N4 1°; N2-C1-N8-C9 -7°; C12 on C13 axial; N8 on C18 equatorial", "relative_energy_kj_per_mol": 7.1}
{"conformer": "4", "shape": "C1-N2-C3-N4 -6°; N2-C1-N8-C9 166°; C12 on C13 axial; N8 on C18 equatorial", "relative_energy_kj_per_mol": 8.0}
{"conformer": "5", "shape": "C1-N2-C3-N4 0°; N2-C1-N8-C9 178°", "relative_energy_kj_per_mol": 12.5}